Bonds broken and formed, calculated (isolated molecules, 298.15 K, bond dissociation enthalpies in kcal/mol, from a machine-learned potential, ±0.5 kcal/mol)

CNC(=O)CC=O + chloromethane (CCl) → CC(=O)CC=O + CNCl
Broken: C-N in CNC(=O)CC=O 99.4, C-Cl in chloromethane (CCl) 83.6
Formed: C-C in CC(=O)CC=O 85.0, N-Cl in CNCl 59.5
ΔH = 183.0 - 144.5 = 38.5 kcal/mol